## Bond lengths and angles of CC(=O)N[C@H]1CCC=C1C(N)=O (calculated, isolated molecules, atoms numbered as in the SMILES, hydrogens last)

{"bond": "C1-C2", "length_angstrom": 1.506}
{"bond": "C2=O3", "length_angstrom": 1.226}
{"bond": "C2-N4", "length_angstrom": 1.352}
{"bond": "N4-C5", "length_angstrom": 1.460}
{"bond": "C5-C6", "length_angstrom": 1.540}
{"bond": "C6-C7", "length_angstrom": 1.539}
{"bond": "C7-C8", "length_angstrom": 1.501}
{"bond": "C8=C9", "length_angstrom": 1.336}
{"bond": "C9-C10", "length_angstrom": 1.492}
{"bond": "C10-N11", "length_angstrom": 1.354}
{"bond": "C10=O12", "length_angstrom": 1.221}
{"bond": "C9-C5", "length_angstrom": 1.516}

{"angle": "C1-C2-O3", "value_degrees": 121.6}
{"angle": "C1-C2-N4", "value_degrees": 116.1}
{"angle": "O3-C2-N4", "value_degrees": 122.3}
{"angle": "C2-N4-C5", "value_degrees": 123.1}
{"angle": "N4-C5-C6", "value_degrees": 111.7}
{"angle": "N4-C5-C9", "value_degrees": 112.1}
{"angle": "C6-C5-C9", "value_degrees": 102.5}
{"angle": "C5-C6-C7", "value_degrees": 105.9}
{"angle": "C6-C7-C8", "value_degrees": 102.8}
{"angle": "C7-C8-C9", "value_degrees": 112.4}
{"angle": "C8-C9-C10", "value_degrees": 122.5}
{"angle": "C8-C9-C5", "value_degrees": 111.2}
{"angle": "C10-C9-C5", "value_degrees": 126.2}
{"angle": "C9-C10-N11", "value_degrees": 115.7}